Bonds broken and formed (computed, gas phase, 298.15 K, bond dissociation enthalpies in kJ/mol, machine-learned potential, ±2 kJ/mol):

C#Cc1cocc1C + CCl -> C#Cc1cocc1CC + Cl; broken C-H in C#Cc1cocc1C 380.4, C-Cl in CCl 349.7; formed C-C in C#Cc1cocc1CC 329.7, H-Cl in Cl 431.1; ΔH 730.1 - 760.8 = -30.7 kJ/mol